# Conformers (calculated, isolated molecules, atoms numbered as in the SMILES, hydrogens last, machine-learned potential, ±0.1 kcal/mol)

## N[C@@H]1CNc2snnc21

| conformer | shape | ΔE (kcal/mol) |
| --- | --- | --- |
| 1 | H10-N1-C2-C3 63° | 0.00 |
| 2 | H10-N1-C2-C3 155° | 1.46 |
| 3 | H10-N1-C2-C3 56° | 2.37 |

## N[C@@H]1CO[C@H](Cl)N(C(F)F)C1

| conformer | shape | ΔE (kcal/mol) |
| --- | --- | --- |
| 1 | H12-N1-C2-C3 71°; C5-N7-C8-F9 150°; N1 on C2 equatorial; Cl6 on C5 axial; C8 on N7 equatorial | 0.00 |
| 2 | H12-N1-C2-C3 -65°; C5-N7-C8-F9 149°; N1 on C2 equatorial; Cl6 on C5 axial; C8 on N7 equatorial | 0.09 |
| 3 | H12-N1-C2-C3 70°; C5-N7-C8-F9 -74°; N1 on C2 equatorial; Cl6 on C5 axial; C8 on N7 equatorial | 1.48 |
| 4 | H12-N1-C2-C3 180°; C5-N7-C8-F9 -74°; N1 on C2 equatorial; Cl6 on C5 axial; C8 on N7 equatorial | 2.22 |
| 5 | H12-N1-C2-C3 -67°; C5-N7-C8-F9 -55°; N1 on C2 equatorial; Cl6 on C5 axial; C8 on N7 axial | 2.25 |

## N[C@@H]1CO[C@@](F)(Cc2conc2C(F)(F)F)N1

| conformer | shape | ΔE (kcal/mol) |
| --- | --- | --- |
| 1 | H18-N1-C2-C3 -176°; O4-C5-C7-C8 64°; C5-C7-C8-C9 -71°; N11-C12-C13-F14 5° | 0.00 |
| 2 | H18-N1-C2-C3 48°; O4-C5-C7-C8 63°; C5-C7-C8-C9 -95°; N11-C12-C13-F14 77° | 0.66 |
| 3 | H18-N1-C2-C3 47°; O4-C5-C7-C8 180°; C5-C7-C8-C9 59°; N11-C12-C13-F14 0° | 1.13 |
| 4 | H18-N1-C2-C3 -73°; O4-C5-C7-C8 -58°; C5-C7-C8-C9 -1°; N11-C12-C13-F14 122° | 1.42 |
| 5 | H18-N1-C2-C3 -74°; O4-C5-C7-C8 -55°; C5-C7-C8-C9 -69°; N11-C12-C13-F14 -123° | 1.63 |

## N[C@@H]1CO[C@](F)(Cc2conc2C(F)(F)F)N1

| conformer | shape | ΔE (kcal/mol) |
| --- | --- | --- |
| 1 | H18-N1-C2-C3 70°; O4-C5-C7-C8 -64°; C5-C7-C8-C9 71°; N11-C12-C13-F14 -6° | 0.00 |
| 2 | H18-N1-C2-C3 171°; O4-C5-C7-C8 -65°; C5-C7-C8-C9 94°; N11-C12-C13-F14 163° | 0.10 |
| 3 | H18-N1-C2-C3 -171°; O4-C5-C7-C8 180°; C5-C7-C8-C9 -63°; N11-C12-C13-F14 -121° | 0.80 |
| 4 | H18-N1-C2-C3 -71°; O4-C5-C7-C8 -61°; C5-C7-C8-C9 94°; N11-C12-C13-F14 44° | 1.48 |
| 5 | H18-N1-C2-C3 66°; O4-C5-C7-C8 -61°; C5-C7-C8-C9 -36°; N11-C12-C13-F14 -125° | 1.62 |

## N[C@@H]1CO[C@@H](OC(F)(F)F)[C@@H]1/C=N/O

| conformer | shape | ΔE (kcal/mol) |
| --- | --- | --- |
| 1 | H15-N1-C2-C3 173°; O4-C5-O6-C7 -85°; C5-O6-C7-F8 -180°; C5-C11-C12-N13 -16°; C12-N13-O14-H23 -178° | 0.00 |
| 2 | H15-N1-C2-C3 51°; O4-C5-O6-C7 -85°; C5-O6-C7-F8 -62°; C5-C11-C12-N13 4°; C12-N13-O14-H23 -179° | 0.00 |
| 3 | H15-N1-C2-C3 -172°; O4-C5-O6-C7 -84°; C5-O6-C7-F8 180°; C5-C11-C12-N13 136°; C12-N13-O14-H23 179° | 0.04 |
| 4 | H15-N1-C2-C3 -77°; O4-C5-O6-C7 -84°; C5-O6-C7-F8 179°; C5-C11-C12-N13 -4°; C12-N13-O14-H23 -179° | 0.66 |

## N[C@@H]1CO[C@@H](OC(F)(F)F)[C@H]1/C=N/O

| conformer | shape | ΔE (kcal/mol) |
| --- | --- | --- |
| 1 | H15-N1-C2-C3 -175°; O4-C5-O6-C7 -83°; C5-O6-C7-F8 -180°; C5-C11-C12-N13 -130°; C12-N13-O14-H23 -178° | 0.00 |
| 2 | H15-N1-C2-C3 -61°; O4-C5-O6-C7 -91°; C5-O6-C7-F8 55°; C5-C11-C12-N13 132°; C12-N13-O14-H23 179° | 0.66 |
| 3 | H15-N1-C2-C3 -176°; O4-C5-O6-C7 -86°; C5-O6-C7-F8 -62°; C5-C11-C12-N13 129°; C12-N13-O14-H23 178° | 0.77 |
| 4 | H15-N1-C2-C3 50°; O4-C5-O6-C7 -79°; C5-O6-C7-F8 66°; C5-C11-C12-N13 -116°; C12-N13-O14-H23 180° | 1.24 |
| 5 | H15-N1-C2-C3 -73°; O4-C5-O6-C7 -89°; C5-O6-C7-F8 178°; C5-C11-C12-N13 -34°; C12-N13-O14-H23 -178° | 2.70 |